Reaction enthalpies from bond strengths, calculated (gas phase, 298.15 K, bond dissociation enthalpies in kcal/mol, ±0.5 kcal/mol)

COC(=O)c1cccc(S(=O)(=O)NCSC)c1 + C (methane) → CNS(=O)(=O)c1cccc(C(=O)OC)c1 + CSC (dimethyl sulfide)
Broken: N-C in COC(=O)c1cccc(S(=O)(=O)NCSC)c1 82.5, C-H in C (methane) 104.7
Formed: N-C in CNS(=O)(=O)c1cccc(C(=O)OC)c1 88.7, C-H in CSC (dimethyl sulfide) 93.5
ΔH = 187.2 - 182.2 = 5.0 kcal/mol

COC(=O)CNS(=O)(=O)CCl + O (water) → COC(=O)O + CNS(=O)(=O)CCl
Broken: C-C in COC(=O)CNS(=O)(=O)CCl 88.8, O-H in O (water) 118.6
Formed: C-O in COC(=O)O 111.9, C-H in CNS(=O)(=O)CCl 95.9
ΔH = 207.4 - 207.8 = -0.4 kcal/mol

NC(=O)c1ccccc1 (carbamoylbenzene) + [H][H] (hydrogen) → O=Cc1ccccc1 (benzaldehyde) + N (ammonia)
Broken: C-N in NC(=O)c1ccccc1 (carbamoylbenzene) 97.9, H-H in [H][H] (hydrogen) 104.1
Formed: C-H in O=Cc1ccccc1 (benzaldehyde) 90.9, N-H in N (ammonia) 107.2
ΔH = 202.0 - 198.1 = 3.9 kcal/mol

CC(=O)OCC(O)CC(C)(C)C + OO (hydrogen peroxide) → CC(=O)OCC(O)(O)CC(C)(C)C + O (water)
Broken: C-H in CC(=O)OCC(O)CC(C)(C)C 88.9, O-O in OO (hydrogen peroxide) 50.1
Formed: C-O in CC(=O)OCC(O)(O)CC(C)(C)C 91.8, H-O in O (water) 118.6
ΔH = 139.0 - 210.4 = -71.4 kcal/mol

CCc1cnc(O)nc1 + O (water) → CC(O)c1cnc(O)nc1 + [H][H] (hydrogen)
Broken: C-H in CCc1cnc(O)nc1 88.3, O-H in O (water) 118.6
Formed: C-O in CC(O)c1cnc(O)nc1 83.9, H-H in [H][H] (hydrogen) 104.1
ΔH = 206.9 - 188.0 = 18.9 kcal/mol

CSCCOc1ccccc1 + [H][H] (hydrogen) → CCSC + Oc1ccccc1 (phenol)
Broken: C-O in CSCCOc1ccccc1 66.1, H-H in [H][H] (hydrogen) 104.1
Formed: C-H in CCSC 100.4, O-H in Oc1ccccc1 (phenol) 87.6
ΔH = 170.2 - 188.0 = -17.8 kcal/mol

COc1nnno1 + Cl (hydrogen chloride) → CCl (chloromethane) + Oc1nnno1
Broken: C-O in COc1nnno1 74.8, Cl-H in Cl (hydrogen chloride) 103.0
Formed: C-Cl in CCl (chloromethane) 83.6, O-H in Oc1nnno1 95.9
ΔH = 177.8 - 179.5 = -1.7 kcal/mol

CN(C)c1ccc2cc(Br)oc2c1 + C (methane) → CN(C)C (trimethylamine) + Brc1cc2ccccc2o1
Broken: N-C in CN(C)c1ccc2cc(Br)oc2c1 94.4, C-H in C (methane) 104.7
Formed: N-C in CN(C)C (trimethylamine) 78.8, C-H in Brc1cc2ccccc2o1 113.2
ΔH = 199.1 - 192.0 = 7.1 kcal/mol